Bond lengths and angles (computed, gas phase, atoms numbered as in the SMILES, hydrogens last)

CC(=O)CCC(=O)C#N

bond: length (Å)
C1-C2: 1.502
C2=O3: 1.211
C2-C4: 1.518
C4-C5: 1.513
C5-C6: 1.503
C6=O7: 1.204
C6-C8: 1.479
C8#N9: 1.157

angle: value (degrees)
C1-C2-O3: 122.5
C1-C2-C4: 116.5
O3-C2-C4: 121.0
C2-C4-C5: 111.6
C4-C5-C6: 111.4
C5-C6-O7: 125.1
C5-C6-C8: 114.9
O7-C6-C8: 120.0
C6-C8-N9: 177.9

CC(C)C[C@H](F)CCl

bond: length (Å)
C1-C2: 1.524
C2-C3: 1.524
C2-C4: 1.528
C4-C5: 1.509
C5-F6: 1.398
C5-C7: 1.515
C7-Cl8: 1.780

angle: value (degrees)
C1-C2-C3: 110.3
C1-C2-C4: 112.1
C3-C2-C4: 109.4
C2-C4-C5: 114.5
C4-C5-F6: 108.8
C4-C5-C7: 114.0
F6-C5-C7: 105.5
C5-C7-Cl8: 110.4

C=C[C@H](OC)O/C=C/CC(C)=O

bond: length (Å)
C1=C2: 1.330
C2-C3: 1.501
C3-O4: 1.401
O4-C5: 1.420
C3-O6: 1.409
O6-C7: 1.364
C7=C8: 1.332
C8-C9: 1.492
C9-C10: 1.519
C10-C11: 1.508
C10=O12: 1.210

angle: value (degrees)
C1-C2-C3: 125.3
C2-C3-O4: 111.8
C2-C3-O6: 108.4
O4-C3-O6: 112.6
C3-O4-C5: 114.0
C3-O6-C7: 116.9
O6-C7-C8: 128.0
C7-C8-C9: 121.0
C8-C9-C10: 113.5
C9-C10-C11: 115.9
C9-C10-O12: 122.1
C11-C10-O12: 122.0